## Isomers, calculated (isolated molecules, 298.15 K, ±0.9 kJ/mol)

### C8H11F2N

isomer: ΔH relative to the lowest isomer listed (kJ/mol)
N#CC[C@H]1CC[C@@H](C(F)F)C1: 0
N#CC[C@H]1CC[C@H](C(F)F)C1: 0

### C9H11F3

C#C[C@H]1CCC[C@H](C(F)(F)F)C1: 0
C#C[C@H]1CCC[C@@H](C(F)(F)F)C1: 1